# Bond dissociation enthalpies, computed (isolated molecules, 298.15 K, some bonds left out, machine-learned potential, ±2 kJ/mol)

## CC(C)COC(=O)CN

bond: radicals formed; bond dissociation enthalpy (kJ/mol)
C-C: methyl radical, [CH3] + C[CH]COC(=O)CN; 373
C-C: isopropyl radical, C[CH]C + [CH2]OC(=O)CN; 370
C-O: CC(C)C[O] + NC[C]=O; 416
C-C: CC(C)CO[C]=O + [CH2]N; 361
C-N: [CH2]C(=O)OCC(C)C + amino radical, [NH2]; 345
C-H: [CH2]C(C)COC(=O)CN + hydrogen atom, [H]; 426
C-H: C[C](C)COC(=O)CN + hydrogen atom, [H]; 408
C-H: CC(C)[CH]OC(=O)CN + hydrogen atom, [H]; 412
C-H: CC(C)COC(=O)[CH]N + hydrogen atom, [H]; 338
N-H: CC(C)COC(=O)C[NH] + hydrogen atom, [H]; 421

## CC(C)COC(=O)COP(=O)(O)O

C-C: methyl radical, [CH3] + C[CH]COC(=O)COP(=O)(O)O; 372
C-C: isopropyl radical, C[CH]C + [CH2]OC(=O)COP(=O)(O)O; 376
C-O: [CH2]C(C)C + [O]C(=O)COP(=O)(O)O; 401
C-O: CC(C)C[O] + O=[C]COP(=O)(O)O; 432
C-C: CC(C)CO[C]=O + [CH2]OP(=O)(O)O; 399
C-O: [CH2]C(=O)OCC(C)C + [O]P(=O)(O)O; 381
O-P: CC(C)COC(=O)C[O] + O=[P](O)O; 494
O-P: CC(C)COC(=O)CO[P](=O)O + hydroxyl radical, [OH]; 526
C-H: [CH2]C(C)COC(=O)COP(=O)(O)O + hydrogen atom, [H]; 428
C-H: C[C](C)COC(=O)COP(=O)(O)O + hydrogen atom, [H]; 409
C-H: CC(C)[CH]OC(=O)COP(=O)(O)O + hydrogen atom, [H]; 416
C-H: CC(C)COC(=O)[CH]OP(=O)(O)O + hydrogen atom, [H]; 388
O-H: CC(C)COC(=O)COP([O])(=O)O + hydrogen atom, [H]; 490

## CC(C)COC(=O)CO[N+](=O)[O-]

C-C: methyl radical, [CH3] + C[CH]COC(=O)CO[N+](=O)[O-]; 373
C-C: isopropyl radical, C[CH]C + [CH2]OC(=O)CO[N+](=O)[O-]; 375
C-O: [CH2]C(C)C + [O]C(=O)CO[N+](=O)[O-]; 393
C-O: CC(C)C[O] + O=[C]CO[N+](=O)[O-]; 424
C-C: CC(C)CO[C]=O + [CH2]O[N+](=O)[O-]; 379
C-O: [CH2]C(=O)OCC(C)C + [O][N+](=O)[O-]; 319
C-H: [CH2]C(C)COC(=O)CO[N+](=O)[O-] + hydrogen atom, [H]; 429
C-H: C[C](C)COC(=O)CO[N+](=O)[O-] + hydrogen atom, [H]; 407
C-H: CC(C)[CH]OC(=O)CO[N+](=O)[O-] + hydrogen atom, [H]; 415
N-O: CC(C)COC(=O)C[O] + O=[N+][O-]; 177

## CC(C)COC(=O)CS

C-C: methyl radical, [CH3] + C[CH]COC(=O)CS; 373
C-C: isopropyl radical, C[CH]C + [CH2]OC(=O)CS; 372
C-O: [CH2]C(C)C + [O]C(=O)CS; 379
C-O: CC(C)C[O] + O=[C]CS; 415
C-C: CC(C)CO[C]=O + [CH2]S; 357
C-S: [CH2]C(=O)OCC(C)C + sulfanyl radical, [SH]; 290
C-H: [CH2]C(C)COC(=O)CS + hydrogen atom, [H]; 427
C-H: C[C](C)COC(=O)CS + hydrogen atom, [H]; 406
C-H: CC(C)[CH]OC(=O)CS + hydrogen atom, [H]; 413
C-H: CC(C)COC(=O)[CH]S + hydrogen atom, [H]; 352
S-H: CC(C)COC(=O)C[S] + hydrogen atom, [H]; 366

## CC(C)COC(=O)CS(C)(=O)=O

C-C: methyl radical, [CH3] + C[CH]COC(=O)CS(C)(=O)=O; 372
C-C: isopropyl radical, C[CH]C + [CH2]OC(=O)CS(C)(=O)=O; 378
C-O: [CH2]C(C)C + CS(=O)(=O)CC([O])=O; 395
C-O: CC(C)C[O] + CS(=O)(=O)C[C]=O; 431
C-C: CC(C)CO[C]=O + [CH2]S(C)(=O)=O; 396
C-S: [CH2]C(=O)OCC(C)C + C[S](=O)=O; 280
C-S: CC(C)COC(=O)C[S](=O)=O + methyl radical, [CH3]; 311
C-H: [CH2]C(C)COC(=O)CS(C)(=O)=O + hydrogen atom, [H]; 426
C-H: C[C](C)COC(=O)CS(C)(=O)=O + hydrogen atom, [H]; 404
C-H: CC(C)[CH]OC(=O)CS(C)(=O)=O + hydrogen atom, [H]; 417
C-H: CC(C)COC(=O)[CH]S(C)(=O)=O + hydrogen atom, [H]; 422
C-H: [CH2]S(=O)(=O)CC(=O)OCC(C)C + hydrogen atom, [H]; 438

## CC(C)COC(=O)Cc1ccccc1

C-C: methyl radical, [CH3] + C[CH]COC(=O)Cc1ccccc1; 373
C-C: isopropyl radical, C[CH]C + [CH2]OC(=O)Cc1ccccc1; 374
C-O: [CH2]C(C)C + [O]C(=O)Cc1ccccc1; 380
C-O: CC(C)C[O] + O=[C]Cc1ccccc1; 421
C-C: CC(C)CO[C]=O + benzyl radical, [CH2]c1ccccc1; 339
C-C: [CH2]C(=O)OCC(C)C + phenyl radical, [c]1ccccc1; 415
C-H: [CH2]C(C)COC(=O)Cc1ccccc1 + hydrogen atom, [H]; 426
C-H: C[C](C)COC(=O)Cc1ccccc1 + hydrogen atom, [H]; 406
C-H: CC(C)[CH]OC(=O)Cc1ccccc1 + hydrogen atom, [H]; 415
C-H: CC(C)COC(=O)[CH]c1ccccc1 + hydrogen atom, [H]; 356
C-H: CC(C)COC(=O)Cc1[c]cccc1 + hydrogen atom, [H]; 473
C-H: CC(C)COC(=O)Cc1c[c]ccc1 + hydrogen atom, [H]; 471
C-H: CC(C)COC(=O)Cc1cc[c]cc1 + hydrogen atom, [H]; 473

## CC(C)COC(=O)Cc1cccs1

C-C: methyl radical, [CH3] + C[CH]COC(=O)Cc1cccs1; 373
C-C: isopropyl radical, C[CH]C + [CH2]OC(=O)Cc1cccs1; 375
C-O: [CH2]C(C)C + [O]C(=O)Cc1cccs1; 380
C-O: CC(C)C[O] + O=[C]Cc1cccs1; 421
C-C: CC(C)CO[C]=O + [CH2]c1cccs1; 325
C-C: [CH2]C(=O)OCC(C)C + [c]1cccs1; 433
C-H: [CH2]C(C)COC(=O)Cc1cccs1 + hydrogen atom, [H]; 426
C-H: C[C](C)COC(=O)Cc1cccs1 + hydrogen atom, [H]; 406
C-H: CC(C)[CH]OC(=O)Cc1cccs1 + hydrogen atom, [H]; 414
C-H: CC(C)COC(=O)[CH]c1cccs1 + hydrogen atom, [H]; 339
C-H: CC(C)COC(=O)Cc1[c]ccs1 + hydrogen atom, [H]; 484
C-H: CC(C)COC(=O)Cc1c[c]cs1 + hydrogen atom, [H]; 483
C-H: CC(C)COC(=O)Cc1cc[c]s1 + hydrogen atom, [H]; 492

## CCC(=O)OCBr

C-C: methyl radical, [CH3] + [CH2]C(=O)OCBr; 354
C-C: ethyl radical, [CH2]C + O=[C]OCBr; 389
C-O: CC[C]=O + [O]CBr; 396
C-O: CCC([O])=O + [CH2]Br; 355
C-Br: [CH2]OC(=O)CC + bromine atom, [Br]; 277
C-H: [CH2]CC(=O)OCBr + hydrogen atom, [H]; 418
C-H: C[CH]C(=O)OCBr + hydrogen atom, [H]; 391
C-H: CCC(=O)O[CH]Br + hydrogen atom, [H]; 408